Bonds broken and formed (calculated, isolated molecules, 298.15 K, bond dissociation enthalpies in kJ/mol, from a machine-learned potential, ±2 kJ/mol)

C#CCS(=O)(=O)NCC(=O)OC + OO (hydrogen peroxide) -> C#CO (hydroxyacetylene) + COC(=O)CNS(=O)(=O)CO: ΔH -189.2 kJ/mol
  broken: C-C in C#CCS(=O)(=O)NCC(=O)OC 521.0, O-O in OO (hydrogen peroxide) 209.5
  formed: C-O in C#CO (hydroxyacetylene) 512.3, C-O in COC(=O)CNS(=O)(=O)CO 407.4

CCC(Br)[N+](=O)[O-] + S (hydrogen sulfide) -> CCC(S)Br + O=[NH+][O-]: ΔH 18.9 kJ/mol
  broken: C-N in CCC(Br)[N+](=O)[O-] 234.1, S-H in S (hydrogen sulfide) 380.5
  formed: C-S in CCC(S)Br 301.2, N-H in O=[NH+][O-] 294.5